## Reaction enthalpies from bond strengths, computed (gas phase, 298.15 K, bond dissociation enthalpies in kcal/mol, from a machine-learned potential, ±0.6 kcal/mol)

CC(=O)CC(=O)NCC(C)(C)C + chlorine, ClCl -> CC(C)(C)Cl + CC(=O)CC(=O)NCCl; broken C-C in CC(=O)CC(=O)NCC(C)(C)C 81.2, Cl-Cl in chlorine, ClCl 57.8; formed C-Cl in CC(C)(C)Cl 85.4, C-Cl in CC(=O)CC(=O)NCCl 77.6; ΔH 139.0 - 163.0 = -24.0 kcal/mol